A relaxed molecule, calculated positions (Å). Atoms in the order of the SMILES, hydrogens last

C=CC/C=C/C(=C)CF:

Bonds of each atom but hydrogen, with their lengths:
C1: C2 1.331, H10 1.080, H11 1.083
C2: C1 1.331, C3 1.502, H12 1.085
C3: C2 1.502, C4 1.500, H13 1.093, H14 1.092
C4: C3 1.500, C5 1.339, H15 1.085
C5: C4 1.339, C6 1.460, H16 1.085
C6: C5 1.460, C7 1.339, C8 1.499
C7: C6 1.339, H17 1.079, H18 1.080
C8: C6 1.499, F9 1.382, H19 1.090, H20 1.091
F9: C8 1.382

Double bonds: C1=C2, C4=C5, C6=C7

Angles: C1–C2–C3 124°, C2–C3–C4 112°, C3–C4–C5 124°, C4–C5–C6 126°, C5–C6–C7 121°, C5–C6–C8 117°, C7–C6–C8 121°, C6–C8–F9 111°

atom,x (Å),y (Å),z (Å)
C1,1.557,1.636,3.065
C2,1.622,0.852,1.991
C3,0.706,-0.310,1.735
C4,-0.106,-0.109,0.490
C5,-0.025,-0.897,-0.590
C6,-0.785,-0.726,-1.825
C7,-0.634,-1.565,-2.857
C8,-1.739,0.428,-1.889
F9,-2.395,0.473,-3.105
H10,2.234,2.467,3.199
H11,0.823,1.461,3.842
H12,2.363,1.053,1.225
H13,1.291,-1.228,1.632
H14,0.046,-0.435,2.596
H15,-0.773,0.747,0.495
H16,0.656,-1.742,-0.571
H17,-1.195,-1.439,-3.770
H18,0.060,-2.390,-2.790
H19,-1.210,1.373,-1.763
H20,-2.496,0.345,-1.108